Bond dissociation enthalpies (computed, gas phase, 298.15 K, ±0.7 kcal/mol)

COc1ccc(C(=O)C2CCNCC2C)c(CC(N)=O)c1N:

bond	radicals formed	bond dissociation enthalpy (kcal/mol)
N-H	COc1ccc(C(=O)C2CCNCC2C)c(CC([NH])=O)c1N + hydrogen atom, [H]	115.3
C-H	COc1[c]cc(C(=O)C2CCNCC2C)c(CC(N)=O)c1N + hydrogen atom, [H]	112.7
C-N	COc1[c]c(CC(N)=O)c(C(=O)C2CCNCC2C)cc1 + amino radical, [NH2]	112.1
C-H	COc1c[c]c(C(=O)C2CCNCC2C)c(CC(N)=O)c1N + hydrogen atom, [H]	110.8
C-C	COc1ccc(C(=O)C2CCNCC2C)[c]c1N + [CH2]C(N)=O	106.1
C-N	COc1ccc(C(=O)C2CCNCC2C)c(C[C]=O)c1N + amino radical, [NH2]	105.6
C-O	methoxy radical, C[O] + CC1CNCCC1C(=O)c1cc[c]c(N)c1CC(N)=O	103.4
C-H	[CH2]C1CNCCC1C(=O)c1ccc(OC)c(N)c1CC(N)=O + hydrogen atom, [H]	101.9
C-C	COc1cc[c]c(CC(N)=O)c1N + CC1CNCCC1[C]=O	99.9
C-H	COc1ccc(C(=O)C2[CH]CNCC2C)c(CC(N)=O)c1N + hydrogen atom, [H]	99.0
C-H	COc1ccc(C(=O)C2CCNC[C]2C)c(CC(N)=O)c1N + hydrogen atom, [H]	97.3
N-H	COc1ccc(C(=O)C2CCNCC2C)c(CC(N)=O)c1[NH] + hydrogen atom, [H]	96.6
C-H	[CH2]Oc1ccc(C(=O)C2CCNCC2C)c(CC(N)=O)c1N + hydrogen atom, [H]	96.3
N-H	COc1ccc(C(=O)C2CC[N]CC2C)c(CC(N)=O)c1N + hydrogen atom, [H]	95.6
C-H	COc1ccc(C(=O)C2C[CH]NCC2C)c(CC(N)=O)c1N + hydrogen atom, [H]	93.8
C-H	COc1ccc(C(=O)C2CCNCC2C)c([CH]C(N)=O)c1N + hydrogen atom, [H]	92.4
C-H	COc1ccc(C(=O)C2CCN[CH]C2C)c(CC(N)=O)c1N + hydrogen atom, [H]	92.3
C-C	COc1ccc(C(=O)C2[CH]CNCC2)c(CC(N)=O)c1N + methyl radical, [CH3]	90.1
C-H	COc1ccc(C(=O)[C]2CCNCC2C)c(CC(N)=O)c1N + hydrogen atom, [H]	87.5
C-C	[CH2]c1c(C(=O)C2CCNCC2C)ccc(OC)c1N + N[C]=O	83.6
C-C	COc1ccc([C]=O)c(CC(N)=O)c1N + CC1[CH]CCNC1	81.3
C-O	methyl radical, [CH3] + CC1CNCCC1C(=O)c1ccc([O])c(N)c1CC(N)=O	55.7

COc1ccc(C(=O)Cc2ccc(F)cc2OC)cc1:

bond	radicals formed	bond dissociation enthalpy (kcal/mol)
C-F	COc1ccc(C(=O)Cc2cc[c]cc2OC)cc1 + fluorine atom, [F]	126.4
C-H	COc1ccc(C(=O)Cc2c[c]c(F)cc2OC)cc1 + hydrogen atom, [H]	116.0
C-H	COc1ccc(C(=O)Cc2ccc(F)[c]c2OC)cc1 + hydrogen atom, [H]	115.0
C-H	COc1ccc(C(=O)Cc2[c]cc(F)cc2OC)cc1 + hydrogen atom, [H]	113.3
C-H	COc1[c]cc(C(=O)Cc2ccc(F)cc2OC)cc1 + hydrogen atom, [H]	112.3
C-H	COc1c[c]c(C(=O)Cc2ccc(F)cc2OC)cc1 + hydrogen atom, [H]	111.6
C-O	methoxy radical, C[O] + COc1cc(F)ccc1CC(=O)c1cc[c]cc1	102.9
C-O	COc1ccc(C(=O)Cc2[c]cc(F)cc2)cc1 + methoxy radical, C[O]	102.7
C-C	COc1cc[c]cc1 + COc1cc(F)ccc1C[C]=O	100.2
C-C	[CH2]C(=O)c1ccc(OC)cc1 + COc1[c]ccc(F)c1	98.8
C-H	[CH2]Oc1ccc(C(=O)Cc2ccc(F)cc2OC)cc1 + hydrogen atom, [H]	98.4
C-H	[CH2]Oc1cc(F)ccc1CC(=O)c1ccc(OC)cc1 + hydrogen atom, [H]	98.1
C-H	COc1ccc(C(=O)[CH]c2ccc(F)cc2OC)cc1 + hydrogen atom, [H]	88.8
C-C	COc1ccc([C]=O)cc1 + [CH2]c1ccc(F)cc1OC	71.8
C-O	methyl radical, [CH3] + COc1cc(F)ccc1CC(=O)c1ccc([O])cc1	65.9
C-O	COc1ccc(C(=O)Cc2ccc(F)cc2[O])cc1 + methyl radical, [CH3]	63.1